## Enthalpies of isomers (calculated, isolated molecules, 298.15 K)

### C16H21N3O2 (±0.9 kcal/mol)

isomer: ΔH relative to the lowest isomer listed (kcal/mol)
C(=N/c1cccnc1)/[C@]12COC[C@H]3CC[C@]31CCNCO2: 80.4
CN[C@H]1CCCOc2cncc(/C=N/[C@@H]3C[C@H]3C(C)=O)c21: 66.7
O=C(Cc1ccccn1)[C@]12CNCO[C@H]1[C@@H]1CCCN[C@@H]12: 49.6
C=C[C@H]1CN[C@]2(C(=O)Oc3cccnn3)CCCC[C@H]2C1: 49.0
C=Cc1c([C@H](CC)CC=O)cc2ncn(CN)c2c1OC: 45.8
CO[C@H](Oc1nccc2nnccc12)C1(C)CCCCC1: 45.0
CC(C)c1ncc(OC[C@H]2CCCOC2)c2nccnc12: 40.3
C[C@]1(NC(=O)[C@@H]2CCCC[C@H]2C=O)Cc2ccnnc2C1: 25.3
CC(C)(C)c1cccc(C(=O)Nc2cn[nH]c2CCO)c1: 18.2
NC(=O)[C@]12C[C@H](/N=C/c3ccccc3)CC[C@H]1COCN2: 14.4
CCc1c(C(C(=O)OC)=C(C)C)cc(NC)c2nc[nH]c12: 14.1
CCOc1c(CNC(C)=O)cc2nc(N)ccc2c1CC: 0.0

### C5H6N2O2 (±0.19 kcal/mol)

CC(=O)O/N=C/CC#N: 0.3
CC(=O)O/N=C\CC#N: 0.0

### C19H30N2OS2 (±0.3 kcal/mol)

O=C([C@]12CCCC[C@H]1CCCN2)[C@@]12CNCS[C@H]1[C@H]1CCC[C@@H]1S2: 16.4
O=C([C@]12CCCC[C@H]1CCCN2)[C@]12CNCS[C@@H]1[C@H]1CCC[C@@H]1S2: 11.5
O=C([C@]12CCCC[C@H]1CCCN2)[C@]12CNCS[C@H]1[C@H]1CCC[C@H]1S2: 1.5
O=C([C@]12CCCC[C@H]1CCCN2)[C@]12CNCS[C@H]1[C@@H]1CCC[C@@H]1S2: 0.0